Molecules relaxed and distorted: calculated positions (Å); atoms in the order of the SMILES, hydrogens last

N#CC[C@@H]1NC(=O)[C@H]1c1ccccc1

9.600 eV higher:
N1: at (-0.093, 3.200, 1.942)
C2: at (0.574, 3.003, 1.025)
C3: at (1.572, 2.537, -0.066)
C4: at (1.576, 0.891, -0.243)
N5: at (2.220, 0.413, -1.338)
C6: at (1.118, 0.005, -2.106)
O7: at (1.137, -0.625, -2.989)
C8: at (0.030, 0.568, -0.933)
C9: at (-0.623, -0.729, -0.111)
C10: at (-1.204, -0.100, 1.182)
C11: at (-1.925, -1.153, 1.630)
C12: at (-2.309, -2.357, 1.261)
C13: at (-1.772, -2.609, 0.030)
C14: at (-0.924, -1.866, -0.683)
H15: at (2.578, 2.820, 0.405)
H16: at (1.190, 3.080, -1.004)
H17: at (1.792, 0.482, 1.064)
H18: at (3.076, 0.324, -1.463)
H19: at (-0.375, 1.231, -1.229)
H20: at (-1.102, 0.822, 1.499)
H21: at (-2.216, -0.916, 2.565)
H22: at (-2.718, -3.086, 1.814)
H23: at (-1.782, -3.766, -0.266)
H24: at (-0.571, -2.327, -1.468)

Relaxed:
N1: at (-0.092, 3.290, 1.874)
C2: at (0.649, 2.977, 1.043)
C3: at (1.561, 2.523, -0.004)
C4: at (1.470, 1.013, -0.193)
N5: at (2.242, 0.532, -1.335)
C6: at (1.178, -0.050, -1.977)
O7: at (1.099, -0.711, -2.976)
C8: at (0.195, 0.466, -0.905)
C9: at (-0.622, -0.558, -0.168)
C10: at (-1.213, -0.213, 1.051)
C11: at (-1.972, -1.140, 1.751)
C12: at (-2.154, -2.422, 1.240)
C13: at (-1.573, -2.768, 0.028)
C14: at (-0.809, -1.841, -0.677)
H15: at (2.577, 2.810, 0.270)
H16: at (1.313, 3.025, -0.939)
H17: at (1.685, 0.489, 0.738)
H18: at (3.231, 0.389, -1.459)
H19: at (-0.434, 1.273, -1.288)
H20: at (-1.082, 0.785, 1.451)
H21: at (-2.423, -0.861, 2.693)
H22: at (-2.747, -3.144, 1.784)
H23: at (-1.713, -3.760, -0.377)
H24: at (-0.366, -2.110, -1.625)

C=C[C@@H](CF)C[C@@H](C=C)C(F)F

7.608 eV higher:
C1: at (-1.149, 2.518, -0.683)
C2: at (-1.366, 1.423, 0.176)
C3: at (-0.290, 0.606, 1.240)
C4: at (-0.656, 0.857, 2.623)
F5: at (-0.788, 2.112, 2.787)
C6: at (-0.201, -0.720, 0.689)
C7: at (0.217, -0.912, -0.741)
C8: at (1.732, -0.436, -0.871)
C9: at (1.933, 0.465, -1.781)
C10: at (0.300, -2.381, -1.062)
F11: at (1.040, -3.337, -0.333)
F12: at (-1.345, -2.921, -1.233)
H13: at (-2.081, 2.931, -1.169)
H14: at (-0.247, 2.859, -0.710)
H15: at (-2.621, 0.925, 0.218)
H16: at (0.591, 1.326, 0.812)
H17: at (-0.091, 0.329, 3.179)
H18: at (-1.649, 0.359, 2.827)
H19: at (-1.097, -1.202, 0.780)
H20: at (0.503, -1.411, 1.239)
H21: at (-0.439, -0.350, -1.461)
H22: at (2.306, -0.964, -0.407)
H23: at (1.343, 0.873, -2.384)
H24: at (3.210, 0.815, -1.942)
H25: at (0.469, -2.730, -2.015)

Relaxed:
C1: at (-1.163, 2.393, -0.576)
C2: at (-1.410, 1.337, 0.196)
C3: at (-0.392, 0.652, 1.053)
C4: at (-0.778, 0.730, 2.517)
F5: at (-0.815, 2.049, 2.936)
C6: at (-0.240, -0.823, 0.668)
C7: at (0.294, -1.005, -0.755)
C8: at (1.699, -0.497, -0.899)
C9: at (2.061, 0.461, -1.750)
C10: at (0.238, -2.460, -1.169)
F11: at (0.962, -3.231, -0.311)
F12: at (-1.043, -2.919, -1.122)
H13: at (-1.939, 2.850, -1.173)
H14: at (-0.174, 2.833, -0.619)
H15: at (-2.414, 0.919, 0.224)
H16: at (0.570, 1.158, 0.934)
H17: at (-0.050, 0.207, 3.139)
H18: at (-1.768, 0.301, 2.685)
H19: at (-1.207, -1.322, 0.752)
H20: at (0.438, -1.318, 1.367)
H21: at (-0.347, -0.465, -1.456)
H22: at (2.441, -0.954, -0.252)
H23: at (1.336, 0.938, -2.397)
H24: at (3.086, 0.796, -1.816)
H25: at (0.619, -2.633, -2.174)

CCc1cc([S@@](C)=O)no1

4.807 eV higher:
C1: at (2.666, 1.675, -0.640)
C2: at (2.480, -0.017, -0.531)
C3: at (1.200, -0.227, -0.509)
C4: at (-0.207, 0.531, -0.242)
C5: at (-1.126, -0.426, -0.269)
S6: at (-2.797, -0.054, -0.167)
C7: at (-3.230, -1.323, 1.077)
O8: at (-2.877, 1.229, 0.557)
N9: at (-0.580, -1.572, -0.396)
O10: at (0.703, -1.425, -0.533)
H11: at (2.272, 2.113, 0.413)
H12: at (3.637, 1.875, -0.557)
H13: at (2.184, 2.208, -1.268)
H14: at (2.957, -0.474, 0.231)
H15: at (2.854, -0.199, -1.441)
H16: at (-0.259, 1.490, -0.087)
H17: at (-2.839, -2.376, 0.601)
H18: at (-2.580, -1.199, 1.991)
H19: at (-4.324, -1.405, 1.364)

Relaxed:
C1: at (2.686, 1.632, -0.512)
C2: at (2.455, 0.131, -0.587)
C3: at (1.017, -0.224, -0.456)
C4: at (-0.113, 0.505, -0.265)
C5: at (-1.125, -0.485, -0.214)
S6: at (-2.874, -0.143, -0.065)
C7: at (-3.194, -1.405, 1.169)
O8: at (-2.966, 1.179, 0.591)
N9: at (-0.662, -1.697, -0.364)
O10: at (0.714, -1.535, -0.521)
H11: at (2.332, 2.036, 0.435)
H12: at (3.747, 1.855, -0.598)
H13: at (2.166, 2.149, -1.317)
H14: at (3.008, -0.383, 0.201)
H15: at (2.822, -0.268, -1.534)
H16: at (-0.232, 1.566, -0.156)
H17: at (-2.895, -2.369, 0.759)
H18: at (-2.623, -1.163, 2.062)
H19: at (-4.262, -1.381, 1.372)

CC(=O)[C@@H](C=O)/C=C\[S@](C)=O

Relaxed:
C1: at (-0.725, -1.349, -1.977)
C2: at (-0.637, -0.079, -1.188)
O3: at (-0.048, 0.899, -1.585)
C4: at (-1.419, -0.008, 0.140)
C5: at (-1.558, -1.358, 0.837)
O6: at (-2.339, -2.197, 0.465)
C7: at (-0.914, 1.065, 1.061)
C8: at (0.320, 1.197, 1.551)
S9: at (1.683, 0.090, 1.300)
C10: at (2.623, 1.168, 0.210)
O11: at (1.222, -1.066, 0.484)
H12: at (-0.298, -1.183, -2.961)
H13: at (-1.756, -1.691, -2.050)
H14: at (-0.161, -2.120, -1.453)
H15: at (-2.435, 0.247, -0.175)
H16: at (-0.912, -1.518, 1.712)
H17: at (-1.633, 1.813, 1.369)
H18: at (0.564, 2.009, 2.227)
H19: at (2.020, 1.381, -0.669)
H20: at (2.878, 2.076, 0.752)
H21: at (3.527, 0.621, -0.050)

2.297 eV higher:
C1: at (-0.725, -1.349, -1.977)
C2: at (-0.637, -0.079, -1.188)
O3: at (-0.048, 0.899, -1.585)
C4: at (-1.419, -0.008, 0.140)
C5: at (-1.558, -1.358, 0.837)
O6: at (-2.339, -2.197, 0.465)
C7: at (-0.698, 0.841, 0.969)
C8: at (0.320, 1.197, 1.551)
S9: at (1.683, 0.090, 1.300)
C10: at (2.623, 1.168, 0.210)
O11: at (1.222, -1.066, 0.484)
H12: at (-0.298, -1.183, -2.961)
H13: at (-1.756, -1.691, -2.050)
H14: at (-0.161, -2.120, -1.453)
H15: at (-2.435, 0.247, -0.175)
H16: at (-0.912, -1.518, 1.712)
H17: at (-1.633, 1.813, 1.369)
H18: at (0.564, 2.009, 2.227)
H19: at (2.020, 1.381, -0.669)
H20: at (2.878, 2.076, 0.752)
H21: at (3.527, 0.621, -0.050)

C=CC(=O)OCC(C)=O

Relaxed:
C1: at (1.763, -0.977, -2.964)
C2: at (0.562, -0.878, -2.396)
C3: at (0.383, -0.060, -1.178)
O4: at (1.245, 0.555, -0.603)
O5: at (-0.910, -0.066, -0.785)
C6: at (-1.140, 0.631, 0.423)
C7: at (-0.599, -0.120, 1.629)
C8: at (-0.607, 0.656, 2.917)
O9: at (-0.198, -1.253, 1.540)
H10: at (2.609, -0.461, -2.534)
H11: at (1.915, -1.571, -3.853)
H12: at (-0.311, -1.379, -2.784)
H13: at (-0.699, 1.628, 0.389)
H14: at (-2.221, 0.720, 0.520)
H15: at (-0.474, -0.018, 3.757)
H16: at (-1.531, 1.225, 3.029)
H17: at (0.218, 1.369, 2.893)

0.310 eV higher:
C1: at (1.761, -0.985, -2.946)
C2: at (0.560, -0.883, -2.411)
C3: at (0.402, -0.047, -1.188)
O4: at (1.248, 0.572, -0.601)
O5: at (-0.898, -0.027, -0.808)
C6: at (-1.143, 0.621, 0.420)
C7: at (-0.567, -0.132, 1.641)
C8: at (-0.598, 0.691, 2.966)
O9: at (-0.224, -1.253, 1.544)
H10: at (2.635, -0.447, -2.522)
H11: at (1.896, -1.559, -3.878)
H12: at (-0.344, -1.398, -2.805)
H13: at (-0.687, 1.637, 0.371)
H14: at (-2.195, 0.718, 0.514)
H15: at (-0.474, -0.017, 3.734)
H16: at (-1.498, 1.237, 3.026)
H17: at (0.194, 1.356, 2.883)

CO/C(CCCl)=N\C[Si](C)(C)C

2.204 eV higher:
C1: at (-3.062, 0.162, -1.042)
O2: at (-1.974, 0.801, -0.871)
C3: at (-0.740, -0.405, -1.279)
C4: at (-1.190, -1.732, -1.825)
C5: at (-0.008, -2.630, -2.117)
Cl6: at (-0.591, -4.195, -2.766)
N7: at (0.493, -0.154, -1.140)
C8: at (0.896, 1.133, -0.595)
Si9: at (1.173, 1.004, 1.268)
C10: at (1.732, 2.677, 1.884)
C11: at (-0.422, 0.506, 2.103)
C12: at (2.485, -0.281, 1.592)
H13: at (-3.301, -0.644, -0.349)
H14: at (-3.348, -0.127, -2.053)
H15: at (-3.615, 1.051, -0.758)
H16: at (-1.766, -1.582, -2.740)
H17: at (-1.857, -2.228, -1.118)
H18: at (0.564, -2.845, -1.222)
H19: at (0.650, -2.196, -2.859)
H20: at (0.181, 1.933, -0.810)
H21: at (1.849, 1.405, -1.055)
H22: at (1.905, 2.662, 2.962)
H23: at (2.663, 2.982, 1.404)
H24: at (0.984, 3.444, 1.679)
H25: at (-0.285, 0.419, 3.182)
H26: at (-1.209, 1.237, 1.917)
H27: at (-0.768, -0.461, 1.733)
H28: at (3.428, -0.007, 1.117)
H29: at (2.671, -0.400, 2.661)
H30: at (2.181, -1.248, 1.191)

Relaxed:
C1: at (-3.062, 0.162, -1.042)
O2: at (-1.690, 0.523, -0.965)
C3: at (-0.740, -0.405, -1.279)
C4: at (-1.190, -1.732, -1.825)
C5: at (-0.008, -2.630, -2.117)
Cl6: at (-0.591, -4.195, -2.766)
N7: at (0.493, -0.154, -1.140)
C8: at (0.896, 1.133, -0.595)
Si9: at (1.173, 1.004, 1.268)
C10: at (1.732, 2.677, 1.884)
C11: at (-0.422, 0.506, 2.103)
C12: at (2.485, -0.281, 1.592)
H13: at (-3.301, -0.644, -0.349)
H14: at (-3.348, -0.127, -2.053)
H15: at (-3.615, 1.051, -0.758)
H16: at (-1.766, -1.582, -2.740)
H17: at (-1.857, -2.228, -1.118)
H18: at (0.564, -2.845, -1.222)
H19: at (0.650, -2.196, -2.859)
H20: at (0.181, 1.933, -0.810)
H21: at (1.849, 1.405, -1.055)
H22: at (1.905, 2.662, 2.962)
H23: at (2.663, 2.982, 1.404)
H24: at (0.984, 3.444, 1.679)
H25: at (-0.285, 0.419, 3.182)
H26: at (-1.209, 1.237, 1.917)
H27: at (-0.768, -0.461, 1.733)
H28: at (3.428, -0.007, 1.117)
H29: at (2.671, -0.400, 2.661)
H30: at (2.181, -1.248, 1.191)